Relaxed molecules, calculated positions (Å). Atoms in the order of the SMILES, hydrogens last

## C#CCC(=O)/C=C\[C@H](O)N(C)C

atom,x (Å),y (Å),z (Å)
C1,-2.352,-4.188,-0.574
C2,-2.714,-3.106,-0.186
C3,-3.122,-1.789,0.287
C4,-1.978,-0.782,0.356
O5,-1.883,-0.056,1.331
C6,-1.075,-0.724,-0.806
C7,0.087,-0.055,-0.836
C8,0.698,0.722,0.307
O9,-0.053,1.894,0.601
N10,2.060,1.052,-0.001
C11,2.182,2.081,-1.025
C12,2.802,1.440,1.189
H13,-2.040,-5.144,-0.912
H14,-3.570,-1.847,1.276
H15,-3.871,-1.373,-0.393
H16,-1.376,-1.300,-1.671
H17,0.677,-0.110,-1.743
H18,0.713,0.074,1.189
H19,-0.861,1.577,1.022
H20,3.227,2.162,-1.316
H21,1.602,1.814,-1.907
H22,1.833,3.058,-0.677
H23,2.429,2.371,1.631
H24,2.737,0.648,1.933
H25,3.849,1.576,0.924

Double bonds: C4=O5, C6=C7
Triple bond: C1#C2

Angles: C1–C2–C3 179°, C2–C3–C4 114°, C3–C4–O5 119°, C3–C4–C6 117°, O5–C4–C6 124°, C4–C6–C7 125°, C6–C7–C8 126°, C7–C8–O9 111°, C7–C8–N10 110°, O9–C8–N10 111°, C8–N10–C11 113°, C8–N10–C12 112°, C11–N10–C12 110°

C8 [C@H]: H18, O9, N10 anticlockwise seen from C7
C6=C7 Z: C4 and C8 on the same side

## [N-]=[N+]=N/C=C/C=O

atom,x (Å),y (Å),z (Å)
N1,-0.023,-1.860,3.162
N2,0.087,-1.610,2.067
N3,0.253,-1.491,0.840
C4,0.004,-0.214,0.328
C5,0.142,0.051,-0.978
C6,-0.130,1.402,-1.459
O7,-0.036,1.743,-2.618
H8,-0.306,0.558,1.025
H9,0.447,-0.705,-1.686
H10,-0.438,2.125,-0.682

Double bonds: N1=N2, N2=N3, C4=C5, C6=O7

Angles: N1–N2–N3 172°, N2–N3–C4 115°, N3–C4–C5 121°, C4–C5–C6 119°, C5–C6–O7 124°

C4=C5 E: N3 and C6 on opposite sides